# Calculated conformers of C=C/C=C(/CO)C(=O)c1ccco1 (gas phase, atoms numbered as in the SMILES, hydrogens last, ±0.4 kJ/mol)

conformer: shape | energy above the lowest (kJ/mol)
1: C1-C2-C3-C4 179°; C3-C4-C5-O6 -104°; C4-C5-O6-H20 -51°; C3-C4-C7-O8 130°; C4-C7-C9-C10 -9°; hydrogen bond O6-H···O8 2.08 Å | 0.0
2: C1-C2-C3-C4 -177°; C3-C4-C5-O6 127°; C4-C5-O6-H20 -56°; C3-C4-C7-O8 -48°; C4-C7-C9-C10 173° | 5.0
3: C1-C2-C3-C4 178°; C3-C4-C5-O6 75°; C4-C5-O6-H20 62°; C3-C4-C7-O8 39°; C4-C7-C9-C10 -171° | 5.3
4: C1-C2-C3-C4 178°; C3-C4-C5-O6 -5°; C4-C5-O6-H20 -72°; C3-C4-C7-O8 123°; C4-C7-C9-C10 -6° | 6.2